## Reaction energies (calculated, gas phase, 298.15 K, ±0.5 to 1 kcal/mol)

{"reaction": "C#CCNS(=O)(=O)c1cccc(S(C)(=O)=O)c1 + ClCl → C#CCNS(=O)(=O)c1cc(Cl)cc(S(C)(=O)=O)c1 + Cl", "type": "chlorination of the aromatic ring", "heat_of_reaction_kcal_per_mol": -27.4}
{"reaction": "C#CCNS(=O)(=O)c1cccc(S(C)(=O)=O)c1 + C → C#C + CCNS(=O)(=O)c1cccc(S(C)(=O)=O)c1", "type": "exchange of groups with methane", "heat_of_reaction_kcal_per_mol": 4.3}
{"reaction": "C#CCNS(=O)(=O)c1cccc(S(C)(=O)=O)c1 + [H][H] → C=CCNS(=O)(=O)c1cccc(S(C)(=O)=O)c1", "type": "hydrogenation of the C#C bond to C=C", "heat_of_reaction_kcal_per_mol": -41.7}
{"reaction": "C#CCNS(=O)(=O)c1cccc(S(C)(=O)=O)c1 + O[N+](=O)[O-] → C#CCNS(=O)(=O)c1cc([N+](=O)[O-])cc(S(C)(=O)=O)c1 + O", "type": "nitration of the aromatic ring with nitric acid", "heat_of_reaction_kcal_per_mol": -26.6}
{"reaction": "COC(=O)CCOS(C)(=O)=O + O → COC(=O)CCO + CS(=O)(=O)O", "type": "hydrolysis of the sulfonate or sulfate", "heat_of_reaction_kcal_per_mol": 3.5}
{"reaction": "COC(=O)CCOS(C)(=O)=O + C → CCOS(C)(=O)=O + COC(C)=O", "type": "exchange of groups with methane", "heat_of_reaction_kcal_per_mol": 3.0}
{"reaction": "COC(=O)CCOS(C)(=O)=O + N → COC(=O)CCN + CS(=O)(=O)O", "type": "exchange of methylsulfonyloxy for amino", "heat_of_reaction_kcal_per_mol": 1.5}
{"reaction": "COC(=O)CCOS(C)(=O)=O + O → CO + CS(=O)(=O)OCCC(=O)O", "type": "hydrolysis of the C(=O)-O bond", "heat_of_reaction_kcal_per_mol": 5.3}
{"reaction": "NCc1ccc(ON=O)cc1 + O[N+](=O)[O-] → NCc1ccc(ON=O)cc1[N+](=O)[O-] + O", "type": "nitration of the aromatic ring with nitric acid", "heat_of_reaction_kcal_per_mol": -27.4}
{"reaction": "NCc1ccc(ON=O)cc1 + C → CN + Cc1ccc(ON=O)cc1", "type": "exchange of groups with methane", "heat_of_reaction_kcal_per_mol": 4.1}
{"reaction": "NCc1ccc(ON=O)cc1 + O → NCc1ccc(O)cc1 + O=NO", "type": "hydrolysis of the nitrite", "heat_of_reaction_kcal_per_mol": 1.6}
{"reaction": "NCc1ccc(ON=O)cc1 + ClCl → NCc1ccc(ON=O)c(Cl)c1 + Cl", "type": "chlorination of the aromatic ring", "heat_of_reaction_kcal_per_mol": -27.4}
{"reaction": "NC(O)C=CC=O + C → C=CC(N)O + CC=O", "type": "exchange of groups with methane", "heat_of_reaction_kcal_per_mol": 6.3}
{"reaction": "NC(O)C=CC=O + O → NC(O)CC(O)C=O", "type": "addition of water to the C=C bond", "heat_of_reaction_kcal_per_mol": -10.7}
{"reaction": "NC(O)C=CC=O + C → C=CC=O + CC(N)O", "type": "exchange of groups with methane", "heat_of_reaction_kcal_per_mol": 3.7}
{"reaction": "NC(O)C=CC=O + C#N → N#CC(O)C=CC(N)O", "type": "addition of hydrogen cyanide to the carbonyl group", "heat_of_reaction_kcal_per_mol": -9.7}
{"reaction": "CNC1CC(O)C1 + [H][H] → CNCCC(C)O", "type": "opening of the four-membered ring with hydrogen", "heat_of_reaction_kcal_per_mol": -35.0}
{"reaction": "CNC1CC(O)C1 + ClCl → CNC1(Cl)CC(O)C1 + Cl", "type": "chlorination of a saturated carbon", "heat_of_reaction_kcal_per_mol": -36.3}
{"reaction": "CNC1CC(O)C1 + ClCl → CNC1CC(O)C1Cl + Cl", "type": "chlorination of a saturated carbon", "heat_of_reaction_kcal_per_mol": -32.1}
{"reaction": "CNC1CC(O)C1 + [H][H] → CNC(C)CCO", "type": "opening of the four-membered ring with hydrogen", "heat_of_reaction_kcal_per_mol": -32.7}
{"reaction": "C#CCCC(O)C#N + ClCl → C#CCCC(O)(Cl)C#N + Cl", "type": "chlorination of a saturated carbon", "heat_of_reaction_kcal_per_mol": -28.0}
{"reaction": "C#CCCC(O)C#N + C → C#CCC + CC(O)C#N", "type": "exchange of groups with methane", "heat_of_reaction_kcal_per_mol": 3.3}
{"reaction": "C#CCCC(O)C#N + [H][H] → C=CCCC(O)C#N", "type": "hydrogenation of the C#C bond to C=C", "heat_of_reaction_kcal_per_mol": -40.5}
{"reaction": "C#CCCC(O)C#N + ClCl → C#CC(Cl)CC(O)C#N + Cl", "type": "chlorination of a saturated carbon", "heat_of_reaction_kcal_per_mol": -25.9}
{"reaction": "CCc1ccc(OC(C)=O)nn1 + ClCl → CCc1ccc(OC(=O)CCl)nn1 + Cl", "type": "chlorination of a saturated carbon", "heat_of_reaction_kcal_per_mol": -22.5}
{"reaction": "CCc1ccc(OC(C)=O)nn1 + O[N+](=O)[O-] → CCc1nnc(OC(C)=O)cc1[N+](=O)[O-] + O", "type": "nitration of the aromatic ring with nitric acid", "heat_of_reaction_kcal_per_mol": -23.7}
{"reaction": "CCc1ccc(OC(C)=O)nn1 + C → CC + CC(=O)Oc1ccc(C)nn1", "type": "exchange of groups with methane", "heat_of_reaction_kcal_per_mol": 2.6}
{"reaction": "CCc1ccc(OC(C)=O)nn1 + ClCl → CC(=O)Oc1ccc(CCCl)nn1 + Cl", "type": "chlorination of a saturated carbon", "heat_of_reaction_kcal_per_mol": -28.9}
{"reaction": "O=C=Cc1ccc(Cl)cc1 + ClCl → O=C=Cc1ccc(Cl)c(Cl)c1 + Cl", "type": "chlorination of the aromatic ring", "heat_of_reaction_kcal_per_mol": -27.2}
{"reaction": "O=C=Cc1ccc(Cl)cc1 + C → C=C=O + Cc1ccc(Cl)cc1", "type": "exchange of groups with methane", "heat_of_reaction_kcal_per_mol": 3.4}
{"reaction": "O=C=Cc1ccc(Cl)cc1 + O[N+](=O)[O-] → O=C=Cc1ccc(Cl)c([N+](=O)[O-])c1 + O", "type": "nitration of the aromatic ring with nitric acid", "heat_of_reaction_kcal_per_mol": -23.1}
{"reaction": "O=C=Cc1ccc(Cl)cc1 + ClCl → O=C=Cc1ccc(Cl)cc1Cl + Cl", "type": "chlorination of the aromatic ring", "heat_of_reaction_kcal_per_mol": -29.0}